Calculated positions (Å), relaxed positions (Å), forces (eV/Å, ±0.009) and work on the way back, half of force times distance (eV), a distorted molecule. Atoms in the order of the SMILES, hydrogens last

**O=C(COS(=O)(=O)O)OCF**

16
positions, relaxed positions, forces, work
O -0.544 0.914 0.513 -0.521 0.926 0.543 0.041 1.139 1.533 0.030
C -0.286 0.296 -0.458 -0.323 0.270 -0.447 -2.544 -0.550 -1.276 0.047
C 0.926 -0.403 -0.782 0.963 -0.434 -0.807 2.995 -1.666 -2.048 0.107
O 2.011 -0.182 0.115 2.004 -0.169 0.115 -0.025 0.029 0.036 0.000
S 1.889 -0.816 1.574 1.879 -0.794 1.579 0.282 2.833 0.515 0.031
O 3.166 -1.108 2.045 3.181 -1.101 2.009 0.942 -0.239 0.057 0.005
O 0.866 -1.754 1.527 0.847 -1.770 1.525 -1.689 -1.724 -0.100 0.030
O 1.410 0.465 2.381 1.414 0.443 2.395 1.131 -1.123 0.108 0.015
O -1.228 0.039 -1.433 -1.239 0.049 -1.402 0.691 0.203 0.377 0.003
C -2.468 0.651 -1.224 -2.497 0.656 -1.204 -1.264 -0.670 1.140 0.028
F -2.419 1.937 -1.608 -2.432 1.946 -1.625 0.152 0.620 -0.335 0.005
H 0.759 -1.505 -0.884 0.763 -1.501 -0.886 -0.221 0.962 0.125 0.001
H 1.333 -0.062 -1.786 1.310 -0.060 -1.767 -0.661 -0.282 1.162 0.018
H 0.623 0.782 1.943 0.608 0.791 1.959 -0.880 0.425 -0.391 0.005
H -2.780 0.641 -0.142 -2.764 0.643 -0.153 0.545 -0.166 -1.072 0.010
H -3.204 0.112 -1.842 -3.190 0.110 -1.835 0.504 0.209 0.168 0.004

Sum of the work: 0.341 eV. Energy above the relaxed shape: 0.339 eV